Bonds broken and formed, calculated (isolated molecules, 298.15 K, bond dissociation enthalpies in kJ/mol, ±1.9 kJ/mol)

C#CC(Cl)CBr + ammonia, N -> NCl + C#CCCBr: ΔH 110 kJ/mol
  broken: Cl-C in C#CC(Cl)CBr 287, N-H in ammonia, N 449
  formed: Cl-N in NCl 256, C-H in C#CCCBr 370

C#CCC(Cl)CC + methane, C -> C#CCC(Cl)CCC + hydrogen, [H][H]: ΔH 53 kJ/mol
  broken: C-H in C#CCC(Cl)CC 426, C-H in methane, C 438
  formed: C-C in C#CCC(Cl)CCC 376, H-H in hydrogen, [H][H] 435

CC#CC(Cl)CCO + methane, C -> CC#CC(Cl)CC + methanol, CO: ΔH 24 kJ/mol
  broken: C-C in CC#CC(Cl)CCO 367, C-H in methane, C 438
  formed: C-C in CC#CC(Cl)CC 379, C-H in methanol, CO 402

CC#CC(Cl)CO + hydrogen fluoride, F -> CC#CF + OCCCl: ΔH 126 kJ/mol
  broken: C-C in CC#CC(Cl)CO 509, F-H in hydrogen fluoride, F 570
  formed: C-F in CC#CF 538, C-H in OCCCl 415

CC(=O)CCC(C)Cl + hydrogen bromide, Br -> CC(=O)CCBr + chloroethane, CCCl: ΔH 36 kJ/mol
  broken: C-C in CC(=O)CCC(C)Cl 374, Br-H in hydrogen bromide, Br 365
  formed: C-Br in CC(=O)CCBr 296, C-H in chloroethane, CCCl 407